# Computed geometry and vibrations (gas phase, Å, at the energy minimum)

## FC[C@H](Cl)CCc1ccco1, C8H10ClFO

Harmonic vibrations (cm^-1): 29, 38, 56, 128, 157, 192, 222, 316, 355, 380, 402, 526, 610, 638, 679, 732, 748, 816, 853, 878, 899, 905, 950, 986, 1029, 1046, 1060, 1104, 1128, 1142, 1165, 1187, 1235, 1246, 1253, 1287, 1309, 1350, 1370, 1408, 1420, 1429, 1481, 1485, 1519, 1553, 1647, 3046, 3058, 3069, 3093, 3105, 3117, 3137, 3257, 3268, 3293
Zero-point energy: 105.5 kcal/mol
Entropy at 298.15 K (vibrations below 60 cm^-1 counted as 60): 435.6 J/(mol K)
Rotational constants (GHz): 1.389, 0.583, 0.493

21
FC[C@H](Cl)CCc1ccco1 C8H10ClFO
F 1.4444 -2.4168 -1.6601
C 1.3771 -2.6147 -0.2899
C 0.6612 -1.4379 0.3374
Cl 0.7087 -1.7155 2.1098
C -0.7651 -1.2895 -0.1478
C -1.4862 -0.0745 0.4380
C -0.7900 1.2013 0.1373
C -0.1449 2.1169 0.9029
C 0.3622 3.1139 0.0057
C -0.0108 2.7225 -1.2347
O -0.7126 1.5568 -1.1783
H 2.3921 -2.7008 0.0913
H 0.8316 -3.5396 -0.1049
H 1.2256 -0.5232 0.1651
H -0.7249 -1.2002 -1.2346
H -1.3204 -2.1982 0.0914
H -2.5014 -0.0415 0.0403
H -1.5609 -0.1718 1.5200
H -0.0424 2.0804 1.9731
H 0.9240 3.9965 0.2533
H 0.1326 3.1361 -2.2152

## FC[C@H](Cl)CCc1cccs1, C8H10ClFS

Harmonic vibrations (cm^-1): 26, 35, 58, 126, 148, 185, 220, 304, 331, 372, 397, 484, 525, 566, 616, 664, 709, 722, 759, 836, 858, 868, 909, 918, 978, 1042, 1060, 1062, 1096, 1126, 1136, 1151, 1216, 1233, 1255, 1288, 1309, 1348, 1360, 1398, 1411, 1422, 1478, 1485, 1492, 1519, 1580, 3040, 3054, 3070, 3087, 3104, 3108, 3136, 3205, 3223, 3255
Zero-point energy: 103.5 kcal/mol
Entropy at 298.15 K (vibrations below 60 cm^-1 counted as 60): 444.4 J/(mol K)
Rotational constants (GHz): 1.249, 0.493, 0.427

21
FC[C@H](Cl)CCc1cccs1 C8H10ClFS
F -2.2412 1.7599 1.6998
C -1.7293 0.6506 2.3546
C -0.6829 0.0058 1.4714
Cl -0.1555 -1.4810 2.3281
C 0.4965 0.9135 1.1936
C 1.5426 0.2941 0.2639
C 0.9784 -0.1040 -1.0641
C 0.6372 -1.3567 -1.4944
C 0.0629 -1.3643 -2.7968
C -0.0240 -0.1127 -3.3332
S 0.5905 1.0727 -2.2599
H -2.5486 -0.0374 2.5507
H -1.2906 0.9818 3.2952
H -1.1373 -0.3319 0.5420
H 0.0957 1.8236 0.7420
H 0.9630 1.1912 2.1410
H 1.9674 -0.5932 0.7330
H 2.3571 1.0069 0.1297
H 0.7908 -2.2390 -0.8899
H -0.2665 -2.2547 -3.3093
H -0.4063 0.1749 -4.2975

## FCC[C@H](Cl)C(F)F, C4H6ClF3

Harmonic vibrations (cm^-1): 56, 86, 120, 187, 220, 240, 345, 403, 497, 553, 693, 742, 880, 892, 997, 1074, 1105, 1110, 1131, 1192, 1229, 1274, 1298, 1342, 1391, 1409, 1428, 1433, 1474, 1524, 3062, 3074, 3112, 3121, 3126, 3133
Zero-point energy: 64.3 kcal/mol
Entropy at 298.15 K (vibrations below 60 cm^-1 counted as 60): 386.7 J/(mol K)
Rotational constants (GHz): 2.024, 1.174, 0.882

14
FCC[C@H](Cl)C(F)F C4H6ClF3
F 1.0151 -1.7469 1.4748
C -0.0087 -0.8447 1.7414
C -0.5569 -0.3139 0.4406
C 0.5036 0.3719 -0.3988
Cl 1.0913 1.8651 0.3845
C -0.0010 0.7445 -1.7776
F -1.1502 1.4538 -1.6948
F -0.2830 -0.3989 -2.4556
H -0.7785 -1.3743 2.2988
H 0.4081 -0.0495 2.3571
H -1.3675 0.3840 0.6494
H -0.9637 -1.1405 -0.1435
H 1.3708 -0.2718 -0.5242
H 0.7206 1.3211 -2.3520

## FCC[C@H](Cl)C1CCC1, C7H12ClF

Harmonic vibrations (cm^-1): 54, 76, 105, 136, 155, 210, 306, 332, 375, 439, 509, 638, 696, 787, 803, 869, 909, 920, 940, 965, 992, 1045, 1063, 1093, 1113, 1137, 1184, 1204, 1225, 1232, 1260, 1261, 1270, 1276, 1290, 1299, 1335, 1388, 1417, 1429, 1464, 1483, 1491, 1518, 1522, 3039, 3051, 3054, 3062, 3069, 3071, 3085, 3099, 3117, 3127, 3128, 3138
Zero-point energy: 113.3 kcal/mol
Entropy at 298.15 K (vibrations below 60 cm^-1 counted as 60): 410.9 J/(mol K)
Rotational constants (GHz): 1.944, 0.833, 0.650

21
FCC[C@H](Cl)C1CCC1 C7H12ClF
F -0.3155 3.2782 0.8407
C 0.2360 3.0437 -0.4157
C -0.0171 1.6111 -0.8114
C 0.6334 0.5956 0.1090
Cl 2.4285 0.7352 -0.0015
C 0.2330 -0.8186 -0.2179
C -1.2365 -1.2199 0.0617
C -0.7160 -2.6003 0.5177
C 0.6738 -1.9581 0.7229
H 1.3011 3.2585 -0.3509
H -0.2361 3.7332 -1.1136
H 0.3407 1.4554 -1.8311
H -1.0947 1.4302 -0.8050
H 0.3965 0.8217 1.1480
H 0.5043 -1.0479 -1.2505
H -1.6356 -0.6519 0.9034
H -1.9438 -1.1798 -0.7636
H -0.7057 -3.3089 -0.3087
H -1.1947 -3.0627 1.3772
H 1.5563 -2.5293 0.4483
H 0.7920 -1.5854 1.7411

## FCC[C@H](Cl)c1ccccc1, C9H10ClF

Harmonic vibrations (cm^-1): 36, 49, 105, 125, 186, 216, 268, 329, 401, 409, 498, 538, 581, 626, 708, 730, 776, 833, 860, 881, 915, 939, 990, 1008, 1018, 1049, 1069, 1092, 1103, 1118, 1174, 1200, 1221, 1230, 1253, 1288, 1328, 1352, 1378, 1390, 1426, 1476, 1490, 1521, 1534, 1634, 1654, 3054, 3067, 3106, 3122, 3127, 3177, 3180, 3190, 3199, 3209
Zero-point energy: 106.4 kcal/mol
Entropy at 298.15 K (vibrations below 60 cm^-1 counted as 60): 423.7 J/(mol K)
Rotational constants (GHz): 1.155, 0.741, 0.539

21
FCC[C@H](Cl)c1ccccc1 C9H10ClF
F -1.5662 2.4895 0.8913
C -0.5799 2.3821 -0.0855
C 0.7293 1.9968 0.5602
C 0.6309 0.6677 1.2992
Cl 2.2103 0.3506 2.1022
C 0.2458 -0.4771 0.4060
C 1.1038 -0.9366 -0.5934
C 0.7010 -1.9521 -1.4497
C -0.5649 -2.5180 -1.3184
C -1.4227 -2.0655 -0.3246
C -1.0171 -1.0482 0.5346
H -0.5013 3.3488 -0.5800
H -0.9134 1.6318 -0.8014
H 1.4936 1.9250 -0.2162
H 1.0365 2.7731 1.2601
H -0.0882 0.7538 2.1088
H 2.0950 -0.5124 -0.6841
H 1.3750 -2.3070 -2.2165
H -0.8758 -3.3103 -1.9843
H -2.4051 -2.5019 -0.2144
H -1.6866 -0.6901 1.3059

## FCCC[C@H](Cl)Br, C4H7BrClF

Harmonic vibrations (cm^-1): 43, 84, 134, 148, 216, 257, 350, 387, 501, 594, 776, 788, 910, 939, 1043, 1093, 1104, 1132, 1197, 1229, 1268, 1288, 1334, 1353, 1415, 1428, 1479, 1494, 1524, 3042, 3054, 3058, 3090, 3109, 3117, 3141
Zero-point energy: 67.4 kcal/mol
Entropy at 298.15 K (vibrations below 60 cm^-1 counted as 60): 394.0 J/(mol K)
Rotational constants (GHz): 1.900, 0.694, 0.522

14
FCCC[C@H](Cl)Br C4H7BrClF
F 1.9242 0.1263 -1.7012
C 0.9991 -0.8823 -1.4562
C -0.1912 -0.3208 -0.7199
C 0.2019 0.2645 0.6287
C -0.9585 0.9133 1.3476
Cl -0.4075 1.7362 2.8145
Br -2.3274 -0.3923 1.8044
H 0.7083 -1.2985 -2.4193
H 1.5050 -1.6500 -0.8703
H -0.9172 -1.1243 -0.5869
H -0.6621 0.4448 -1.3403
H 0.9618 1.0340 0.4865
H 0.6289 -0.5038 1.2750
H -1.4653 1.6530 0.7375